Calculated weakest bonds (isolated molecules, 298.15 K, ±0.6 kcal/mol)

molecule: weakest bond; bond dissociation enthalpy (kcal/mol)
CP(C)COO: O-O; 36.6
O=C(OO)c1ncccc1[N+](=O)[O-]: O-O; 46.6
CC(=O)OOCc1ccc(F)cc1: O-O; 36.9